## Bond dissociation enthalpy by substituent (computed, isolated molecules, 298.15 K, from a machine-learned potential, ±0.4 kcal/mol)

substituent,molecule,product,bond dissociation enthalpy (kcal/mol)
4-chlorophenyl,OCCC(F)c1ccc(Cl)cc1,[CH2]CO + F[CH]c1ccc(Cl)cc1,80.5
4-methoxyphenyl,COc1ccc(C(F)CCO)cc1,COc1ccc([CH]F)cc1 + [CH2]CO,80.7
chloromethyl,OCCC(F)CCl,[CH2]CO + F[CH]CCl,91.1
methyl,CC(F)CCO,C[CH]F + [CH2]CO,92.1
H,OCCCF,[CH2]CO + [CH2]F,92.7
acetamido,CC(=O)NC(F)CCO,CC(=O)N[CH]F + [CH2]CO,94.0
acetoxy,CC(=O)OC(F)CCO,CC(=O)O[CH]F + [CH2]CO,95.6
fluoro,OCCC(F)F,[CH2]CO + F[CH]F,96.6